Geometry (computed, gas phase, Å, at the energy minimum):

24
C9H14S
C -2.873 1.611 2.984
C -0.790 -0.367 -0.337
H 4.824 0.092 -3.133
H -2.193 0.926 3.490
C 5.030 -0.920 -2.798
H -1.369 -0.861 -1.111
S 3.523 -1.907 -2.767
H 1.135 0.104 0.361
H 3.225 -0.558 -0.774
H 5.494 -0.904 -1.814
C 1.289 -1.014 -1.489
H -4.380 1.592 1.450
H -4.297 0.121 2.372
H -3.421 -0.254 0.048
H -3.536 2.040 3.733
C -3.675 0.894 1.910
H 0.715 -1.492 -2.276
C -2.861 0.259 0.825
C -1.522 0.268 0.736
H -2.280 2.420 2.558
H 5.707 -1.401 -3.500
C 0.556 -0.383 -0.418
C 2.632 -1.038 -1.546
H -0.933 0.770 1.496
SMILES: CC/C=C/C=C/C=C/SC

24
C9H14S
H -1.093 6.031 -0.314
H -1.846 1.533 -1.712
H 0.438 6.279 0.537
H -1.774 3.884 -1.273
H -0.108 -4.207 2.155
C -1.126 1.896 -0.987
H 0.453 5.705 -1.140
C -0.383 -0.410 -0.567
S -0.094 3.984 0.462
C 0.469 -1.396 0.060
H 1.755 -4.315 -0.268
H -1.148 -0.776 -1.246
C 0.362 -2.717 -0.148
H -0.365 -5.217 0.736
C 1.218 -3.754 0.502
C 0.397 -4.729 1.344
H 1.236 -1.026 0.735
H 1.028 -5.504 1.776
H 1.971 -3.266 1.122
H -0.414 -3.076 -0.820
C -0.078 5.662 -0.193
C -1.101 3.220 -0.745
H 0.483 1.279 0.333
C -0.278 0.917 -0.350
SMILES: CC/C=C/C=C/C=C\SC

24
C9H14S
H 1.307 0.450 0.153
H -2.748 -4.558 -1.934
H 2.703 3.281 1.597
H 1.737 4.904 -0.052
C 2.331 2.933 0.631
C -1.263 -0.556 0.405
H 0.529 -1.450 -0.462
C 0.944 2.404 0.799
H 2.059 3.761 -1.353
C 0.562 1.149 0.516
H -0.316 -3.656 -0.761
C -0.800 0.683 0.683
H 2.990 2.125 0.309
C -2.707 -4.871 -0.895
H 0.195 3.104 1.162
C -0.490 -1.643 -0.152
H -3.643 -5.354 -0.628
H -1.891 -5.575 -0.745
C 2.388 4.088 -0.367
S -2.524 -3.451 0.198
C -0.951 -2.897 -0.322
H -2.309 -0.761 0.599
H -1.503 1.409 1.076
H 3.400 4.480 -0.455
SMILES: CC/C=C/C=C\C=C/SC

22
C7H12N2O
H -1.635 -0.665 2.200
H -2.327 0.897 -0.216
H -0.978 2.050 -0.139
N -1.235 -0.964 1.319
H 1.558 1.157 -0.800
H 1.463 -1.210 -2.745
H 2.888 -0.681 -1.833
H 1.778 -1.336 0.300
O 0.582 0.603 1.429
C -1.500 1.256 0.393
C 1.805 -0.767 -1.811
C 0.994 0.500 -1.458
C 0.047 -0.402 -0.637
H -0.604 -1.732 1.510
H -0.785 -0.754 -1.248
H 0.565 1.075 -2.276
N -2.372 2.145 2.692
C -0.518 0.106 0.674
C 1.167 -1.466 -0.591
H 0.252 0.907 2.280
C -2.021 1.790 1.649
H 0.877 -2.509 -0.693
SMILES: N#CC[C@](N)(O)C1CCC1

26
C11H14Si
C -1.334 2.463 -1.193
H -2.196 3.774 1.804
C -0.396 1.619 -1.770
H 1.789 -4.528 2.666
C -0.616 1.777 0.981
H -2.686 4.320 0.198
C 1.760 -1.313 -1.258
Si 0.837 -4.268 1.567
H 0.359 -5.575 1.072
C -2.504 3.441 0.814
H 2.525 -1.817 -1.837
H 0.989 0.363 1.044
H -1.970 3.067 -1.827
H -0.678 1.850 2.060
H -0.309 -3.495 2.088
C 1.635 -3.290 0.214
C 0.319 0.925 0.409
H -0.308 1.571 -2.847
C 1.173 -2.086 -0.177
H 1.877 0.336 -2.523
H 2.512 -3.680 -0.298
C -1.466 2.551 0.193
C 0.433 0.816 -0.980
H -3.451 2.912 0.922
H 0.299 -1.669 0.310
C 1.409 -0.067 -1.631
SMILES: Cc1ccc(/C=C\C=C\[SiH3])cc1